Relaxed molecules, calculated positions (Å). Atoms in the order of the SMILES, hydrogens last

## CO[C@@](O)(CCl)Cc1ccc(Cl)cc1

atom x y z
C1 -1.133 -2.773 0.478
O2 -0.846 -1.400 0.698
C3 -1.341 -0.516 -0.268
O4 -0.804 -0.786 -1.541
C5 -2.842 -0.656 -0.503
Cl6 -3.773 -0.494 1.000
C7 -0.962 0.884 0.221
C8 0.524 1.110 0.193
C9 1.343 0.642 1.223
C10 2.720 0.817 1.177
C11 3.286 1.466 0.085
Cl12 5.002 1.686 0.023
C13 2.498 1.943 -0.951
C14 1.119 1.761 -0.887
H15 -0.487 -3.329 1.149
H16 -2.174 -3.000 0.719
H17 -0.919 -3.060 -0.551
H18 0.135 -0.568 -1.507
H19 -3.062 -1.630 -0.928
H20 -3.174 0.115 -1.190
H21 -1.457 1.610 -0.425
H22 -1.354 1.002 1.230
H23 0.897 0.128 2.061
H24 3.353 0.456 1.973
H25 2.954 2.452 -1.787
H26 0.498 2.138 -1.690

Bonds of each atom but hydrogen, with their lengths:
C1: O2 1.420, H15 1.085, H16 1.092, H17 1.089
O2: C1 1.420, C3 1.400
C3: O2 1.400, O4 1.408, C5 1.526, C7 1.531
O4: C3 1.408, H18 0.965
C5: C3 1.526, Cl6 1.775, H19 1.085, H20 1.085
Cl6: C5 1.775
C7: C3 1.531, C8 1.503, H21 1.091, H22 1.089
C8: C7 1.503, C9 1.397, C14 1.394
C9: C8 1.397, C10 1.389, H23 1.080
C10: C9 1.389, C11 1.391, H24 1.079
C11: C10 1.391, Cl12 1.731, C13 1.386
Cl12: C11 1.731
C13: C11 1.386, C14 1.392, H25 1.080
C14: C8 1.394, C13 1.392, H26 1.083

Aromatic bonds: C8:C9, C8:C14, C9:C10, C10:C11, C11:C13, C13:C14

## CC#CC[C@@](N)(C#N)c1ccc(C)cc1

atom x y z
C1 1.388 -2.635 4.748
C2 1.281 -2.012 3.433
C3 1.216 -1.488 2.348
C4 1.075 -0.835 1.049
C5 -0.309 -0.169 0.871
N6 -1.327 -1.199 1.028
C7 -0.449 0.894 1.898
N8 -0.583 1.708 2.710
C9 -0.391 0.442 -0.520
C10 -0.666 -0.387 -1.608
C11 -0.684 0.131 -2.896
C12 -0.428 1.482 -3.135
C13 -0.485 2.040 -4.529
C14 -0.148 2.298 -2.044
C15 -0.129 1.789 -0.749
H16 2.162 -3.400 4.748
H17 1.639 -1.893 5.503
H18 0.447 -3.103 5.031
H19 1.178 -1.562 0.243
H20 1.847 -0.076 0.919
H21 -1.232 -1.628 1.941
H22 -2.250 -0.789 0.967
H23 -0.874 -1.434 -1.437
H24 -0.901 -0.525 -3.729
H25 0.101 2.954 -4.609
H26 -1.513 2.278 -4.806
H27 -0.105 1.323 -5.254
H28 0.055 3.350 -2.202
H29 0.081 2.449 0.081

Bonds of each atom but hydrogen, with their lengths:
C1: C2 1.459, H16 1.088, H17 1.088, H18 1.088
C2: C1 1.459, C3 1.207
C3: C2 1.207, C4 1.461
C4: C3 1.461, C5 1.546, H19 1.090, H20 1.090
C5: C4 1.546, N6 1.457, C7 1.485, C9 1.521
N6: C5 1.457, H21 1.013, H22 1.012
C7: C5 1.485, N8 1.158
N8: C7 1.158
C9: C5 1.521, C10 1.395, C15 1.391
C10: C9 1.395, C11 1.388, H23 1.081
C11: C10 1.388, C12 1.396, H24 1.082
C12: C11 1.396, C13 1.503, C14 1.391
C13: C12 1.503, H25 1.089, H26 1.091, H27 1.088
C14: C12 1.391, C15 1.392, H28 1.083
C15: C9 1.391, C14 1.392, H29 1.081

Triple bonds: C2#C3, C7#N8
Aromatic bonds: C9:C10, C9:C15, C10:C11, C11:C12, C12:C14, C14:C15